Enthalpies of isomers (computed, gas phase, 298.15 K)

C12H25BN4O3 (±1.3 kJ/mol)

| isomer | relative enthalpy (kJ/mol) |
| --- | --- |
| CO[C@@]1(N(C)C)CCN([C@@H](C)CB(O)O)[C@@H](N)[C@H]1C#N | 0 |
| CO[C@@]1(N(C)C)CCN([C@@H](C)CB(O)O)[C@H](N)[C@@H]1C#N | 2 |
| CO[C@@]1(N(C)C)CCN([C@H](C)CB(O)O)[C@@H](N)[C@@H]1C#N | 8 |
| CO[C@@]1(N(C)C)CCN([C@@H](C)CB(O)O)[C@H](N)[C@H]1C#N | 11 |

C9H15NO2 (±0.9 kJ/mol)

| isomer | relative enthalpy (kJ/mol) |
| --- | --- |
| O=C(O)[C@@H]1C[C@H]2CCNC[C@H]2C1 | 0 |
| O=C(O)[C@H]1C[C@H]2CCNC[C@H]2C1 | 1 |
| O=C(O)[C@@H]1C[C@@H]2CCNC[C@H]2C1 | 2 |
| O=C(O)[C@@H]1C[C@H]2CCNC[C@@H]2C1 | 4 |

C6H8N2O (±1.7 kJ/mol)

| isomer | relative enthalpy (kJ/mol) |
| --- | --- |
| CN(C)CC(=C=O)C#N | 0 |
| N#CCCC(=N)[C@@H]1CO1 | 3 |
| C/N=N/Cc1ccco1 | 39 |

C14H23NOSi (±1.1 kJ/mol)

| isomer | relative enthalpy (kJ/mol) |
| --- | --- |
| COc1ccc(CN(C)/C=C/[Si](C)(C)C)cc1 | 0 |
| COc1ccc(CN(C)/C=C\[Si](C)(C)C)cc1 | 21 |

C5H9BrO (±1.4 kJ/mol)

| isomer | relative enthalpy (kJ/mol) |
| --- | --- |
| O[C@@H]1CC[C@H](Br)C1 | 0 |
| BrCOCC1CC1 | 132 |

C12H9F3S (±3 kJ/mol)

| isomer | relative enthalpy (kJ/mol) |
| --- | --- |
| CSc1cccc2ccc(C(F)(F)F)cc12 | 0 |
| Cc1ccc(-c2ccc(C(F)(F)F)s2)cc1 | 24 |
| FC(F)(F)[C@@H](c1ccccc1)c1cccs1 | 41 |
| C#CCCC(=S)c1ccc(C(F)(F)F)cc1 | 236 |

C14H16O (±1 kJ/mol)

| isomer | relative enthalpy (kJ/mol) |
| --- | --- |
| C=CC/C=C/C(=O)CCc1ccccc1 | 0 |
| C=CC/C=C\C(=O)CCc1ccccc1 | 10 |

C6H10BNO5 (±1 kJ/mol)

| isomer | relative enthalpy (kJ/mol) |
| --- | --- |
| CC(=O)NCC(=O)/C=C(\O)B(O)O | 0 |
| CC(=O)NCC(=O)/C=C(/O)B(O)O | 7 |